**Reaction enthalpies from bond strengths (calculated, gas phase, 298.15 K, bond dissociation enthalpies in kJ/mol, ±2 kJ/mol)**

O=[N+]([O-])c1cccc(C=CCF)c1 + S → O=[N+]([O-])c1cc(S)cc(C=CCF)c1 + [H][H]: ΔH 52.1 kJ/mol
  broken: C-H in O=[N+]([O-])c1cccc(C=CCF)c1 475.0, S-H in S 380.5
  formed: C-S in O=[N+]([O-])c1cc(S)cc(C=CCF)c1 368.0, H-H in [H][H] 435.4